Electron affinities of radicals (calculated, isolated molecules, 298.15 K, from a machine-learned potential, ±3 kJ/mol):

| radical | anion | electron affinity (kJ/mol) |
| --- | --- | --- |
| [CH2]C(=O)NCC(OC(C)=O)C(=O)NCN | [CH2-]C(=O)NCC(OC(C)=O)C(=O)NCN | 160.4 |
| CC(=O)[N]CC(OC(C)=O)C(=O)NCN | CC(=O)[N-]CC(OC(C)=O)C(=O)NCN | 347.9 |
| CC(=O)NC[C](OC(C)=O)C(=O)NCN | CC(=O)NC[C-](OC(C)=O)C(=O)NCN | 192.6 |
| [CH2]C(=O)OC(CNC(C)=O)C(=O)NCN | [CH2-]C(=O)OC(CNC(C)=O)C(=O)NCN | 270.0 |
| CC(=O)NCC(OC(C)=O)C(=O)[N]CN | CC(=O)NCC(OC(C)=O)C(=O)[N-]CN | 347.6 |
| CC(=O)NCC(OC(C)=O)C(=O)NC[NH] | CC(=O)NCC(OC(C)=O)C(=O)NC[NH-] | 182.2 |
| Cc1ccc(CC([NH])=S)cc1 | Cc1ccc(CC([NH-])=S)cc1 | 276.1 |